Acidities (calculated, isolated molecules, 298.15 K, machine-learned potential, ±0.5 kcal/mol)

CCN1CCC(C(N)=O)C1

ion formed,atom,deprotonation enthalpy (kcal/mol)
CCN1CCC(C([NH-])=O)C1,N,360.1
CCN1CC[C-](C(N)=O)C1,C,374.9

CNC(=O)NCC(C)C

ion formed,atom,deprotonation enthalpy (kcal/mol)
CNC(=O)[N-]CC(C)C,N,360.4
C[N-]C(=O)NCC(C)C,N,360.9

C=CC(NC=Cc1ccncc1)C(C)C

ion formed,atom,deprotonation enthalpy (kcal/mol)
C=CC([N-]C=Cc1ccncc1)C(C)C,N,345.5